# Computed reaction enthalpies from bond strengths (gas phase, 298.15 K, bond dissociation enthalpies in kcal/mol, machine-learned potential, ±0.5 kcal/mol)

COCNC(=O)CO + C -> COCNC(=O)COC + [H][H]; broken O-H in COCNC(=O)CO 105.8, C-H in C 104.7; formed O-C in COCNC(=O)COC 83.8, H-H in [H][H] 104.1; ΔH 210.5 - 187.9 = 22.6 kcal/mol

OCc1cn[nH]c1 + S -> OCS + c1cn[nH]c1; broken C-C in OCc1cn[nH]c1 106.3, S-H in S 90.9; formed C-S in OCS 72.8, C-H in c1cn[nH]c1 120.7; ΔH 197.2 - 193.5 = 3.7 kcal/mol

COC(=O)CCCCC(=O)N=[N+]=[N-] + F -> COC(=O)CF + CCCC(=O)N=[N+]=[N-]; broken C-C in COC(=O)CCCCC(=O)N=[N+]=[N-] 86.9, F-H in F 136.3; formed C-F in COC(=O)CF 104.2, C-H in CCCC(=O)N=[N+]=[N-] 101.8; ΔH 223.2 - 206.0 = 17.2 kcal/mol